**Geometry (calculated, gas phase, Å, at the energy minimum)**

CS(=O)(=O)[C@@]1(Cl)COCC[C@H]1C=O, C7H11ClO4S

24
CS(=O)(=O)[C@@]1(Cl)COCC[C@H]1C=O
C -2.4483 0.6419 0.2387
O 2.2995 -1.4288 -0.8368
H 2.6202 0.8586 1.8087
H -2.7589 -0.9412 -1.1709
H 0.5482 -0.2778 -2.5766
C -0.6544 -0.8243 -0.7651
S 1.9696 -0.1861 -0.2075
C 0.2489 -0.2977 0.3700
H 2.9362 -0.9114 1.8267
H -0.1454 1.7774 0.0380
O -1.2892 0.5238 -2.6548
O -1.5727 0.9870 1.3081
H -2.2999 -1.4826 0.4479
H 3.9594 0.1839 0.8472
O 2.0483 1.0379 -0.9545
H 0.3517 1.4072 1.7063
H -0.3655 -1.8641 -0.9389
C -2.1145 -0.7315 -0.3184
C -0.4297 -0.1186 -2.1034
H -3.4497 0.6525 0.6602
H -2.3836 1.3994 -0.5457
C -0.2475 1.0662 0.8646
C 2.9612 -0.0012 1.2395
Cl 0.2158 -1.4707 1.7168

Rotational constants (GHz): 0.910, 0.621, 0.490

CS(=O)(=O)[C@@]1(Cl)NC[C@@H](Sc2nnsn2)CS1, C6H9ClN4O2S4

26
CS(=O)(=O)[C@@]1(Cl)NC[C@@H](Sc2nnsn2)CS1
N 2.2329 2.7043 -3.9234
S 0.2163 0.1157 -1.9934
C -2.1142 -0.3149 -0.6651
H -2.5240 -0.6868 -1.6024
H -2.9279 0.0783 -0.0547
C -0.6744 -0.8863 1.5499
S -1.4173 -1.7633 0.1624
H -1.3562 1.7261 0.9886
O -0.3222 -3.1866 2.8394
C 0.8325 1.6162 -2.6207
N 0.1218 0.2153 1.1734
C 1.5987 -2.5232 1.2036
C -1.0798 0.7750 -0.8990
H 1.1103 -3.1684 0.4813
H 0.6042 0.5687 1.9922
S 1.3221 3.8546 -3.1568
N 0.4117 2.8220 -2.2938
H 2.3711 -3.0630 1.7477
H 2.0009 -1.6306 0.7350
S 0.4375 -2.0454 2.4439
N 1.8607 1.5324 -3.5357
Cl -1.9629 -0.4519 2.7743
H 0.2148 2.0561 0.2424
H -1.5488 1.6077 -1.4222
C -0.5266 1.2820 0.4242
O 1.1188 -1.2340 3.4089

Rotational constants (GHz): 0.680, 0.153, 0.147